# Computed tautomers (isolated molecules, 298.15 K, machine-learned potential, ±0.02 eV)

| tautomer A | tautomer B | ΔH (A to B) (eV) | ΔG (A to B) (eV) |
| --- | --- | --- | --- |
| S=C1C=NC=C(c2ccccc2)C1 | Sc1cncc(-c2ccccc2)c1 | -1.161 | -1.172 |
| S=C1C=NC=C(Cc2ccccc2)C1 | Sc1cncc(Cc2ccccc2)c1 | -1.112 | -1.117 |
| S=C1C=C(Cc2ccccc2)C=NC1 | Sc1cncc(Cc2ccccc2)c1 | -1.000 | -1.000 |
| S=C1CN=CC(=Cc2ccccc2)C1 | Sc1cncc(Cc2ccccc2)c1 | -1.176 | -1.196 |
| SC1=CC(=Cc2ccccc2)C=NC1 | Sc1cncc(Cc2ccccc2)c1 | -0.907 | -0.879 |
| S=C1C=NC=C(Cl)C1 | Sc1cncc(Cl)c1 | -1.140 | -1.139 |
| S=C1C=NCC(=S)C1 | Sc1cncc(S)c1 | -1.272 | -1.285 |
| S=C1C=NC=C(S)C1 | Sc1cncc(S)c1 | -1.115 | -1.115 |
| S=C1C=C(S)C=NC1 | Sc1cncc(S)c1 | -0.959 | -0.958 |
| S=C1C=NCC(S)=C1 | Sc1cncc(S)c1 | -0.853 | -0.853 |